# Heats of reaction (calculated, gas phase, 298.15 K, ±0.4 to 0.9 kcal/mol)

reaction: ΔH (kcal/mol)
CN(C)c1c[nH]c(-c2ccccc2)n1 + ClCl -> CN(C)c1c[nH]c(-c2cccc(Cl)c2)n1 + Cl: -29.5
BCCCl -> BC=C + Cl: 12.0
c1ccc(-c2coc(C3CC3)n2)cc1 + O[N+](=O)[O-] -> O=[N+]([O-])c1oc(C2CC2)nc1-c1ccccc1 + O: -22.4
CC(=O)Oc1ccc2nc(O)[nH]c2c1 + O -> CC(=O)O + Oc1ccc2nc(O)[nH]c2c1: -1.5